## Bond dissociation enthalpy by substituent, calculated (gas phase, 298.15 K, ±0.5 kcal/mol)

substituent: molecule | product | bond dissociation enthalpy (kcal/mol)
acetyl: CC(=O)C(N)Cc1ccc(Cl)cc1 | CC(=O)C(N)[CH]c1ccc(Cl)cc1 + [H] | 88.8
dimethylamino: CN(C)C(N)Cc1ccc(Cl)cc1 | CN(C)C(N)[CH]c1ccc(Cl)cc1 + [H] | 89.2
chloro: NC(Cl)Cc1ccc(Cl)cc1 | NC(Cl)[CH]c1ccc(Cl)cc1 + [H] | 89.3
H: NCCc1ccc(Cl)cc1 | NC[CH]c1ccc(Cl)cc1 + [H] | 89.6
methoxycarbonyl: COC(=O)C(N)Cc1ccc(Cl)cc1 | COC(=O)C(N)[CH]c1ccc(Cl)cc1 + [H] | 91.1
cyano: N#CC(N)Cc1ccc(Cl)cc1 | N#CC(N)[CH]c1ccc(Cl)cc1 + [H] | 92.1

2-thienyl: ClCCOCOCc1cccs1 | ClC[CH]OCOCc1cccs1 + [H] | 92.9
H: COCOCCCl | COCO[CH]CCl + [H] | 92.9
4-methoxyphenyl: COc1ccc(COCOCCCl)cc1 | COc1ccc(COCO[CH]CCl)cc1 + [H] | 93.1
trifluoromethyl: FC(F)(F)COCOCCCl | FC(F)(F)COCO[CH]CCl + [H] | 93.6
trimethylsilyl: C[Si](C)(C)COCOCCCl | C[Si](C)(C)COCO[CH]CCl + [H] | 94.1
bromo: ClCCOCOCBr | ClC[CH]OCOCBr + [H] | 94.5
acetamido: CC(=O)NCOCOCCCl | CC(=O)NCOCO[CH]CCl + [H] | 94.6
phenoxy: ClCCOCOCOc1ccccc1 | ClC[CH]OCOCOc1ccccc1 + [H] | 94.9

vinyl: C=CCC(N)CC(=O)O | C=C[CH]C(N)CC(=O)O + [H] | 87.7
ethynyl: C#CCC(N)CC(=O)O | C#C[CH]C(N)CC(=O)O + [H] | 90.1
phenyl: NC(CC(=O)O)Cc1ccccc1 | NC([CH]c1ccccc1)CC(=O)O + [H] | 90.3
amino: NCC(N)CC(=O)O | N[CH]C(N)CC(=O)O + [H] | 92.7
formyl: NC(CC=O)CC(=O)O | NC([CH]C=O)CC(=O)O + [H] | 92.8
mercapto: NC(CS)CC(=O)O | NC([CH]S)CC(=O)O + [H] | 93.5
methylthio: CSCC(N)CC(=O)O | CS[CH]C(N)CC(=O)O + [H] | 93.9
cyano: N#CCC(N)CC(=O)O | N#C[CH]C(N)CC(=O)O + [H] | 94.2
acetyl: CC(=O)CC(N)CC(=O)O | CC(=O)[CH]C(N)CC(=O)O + [H] | 94.4
hydroxy: NC(CO)CC(=O)O | NC([CH]O)CC(=O)O + [H] | 94.5
dimethylamino: CN(C)CC(N)CC(=O)O | CN(C)[CH]C(N)CC(=O)O + [H] | 95.7
methoxycarbonyl: COC(=O)CC(N)CC(=O)O | COC(=O)[CH]C(N)CC(=O)O + [H] | 95.8
carboxy: NC(CC(=O)O)CC(=O)O | NC([CH]C(=O)O)CC(=O)O + [H] | 95.9
methoxy: COCC(N)CC(=O)O | CO[CH]C(N)CC(=O)O + [H] | 96.0
acetamido: CC(=O)NCC(N)CC(=O)O | CC(=O)N[CH]C(N)CC(=O)O + [H] | 96.0
carbamoyl: NC(=O)CC(N)CC(=O)O | NC(=O)[CH]C(N)CC(=O)O + [H] | 96.5
nitro: NC(CC(=O)O)C[N+](=O)[O-] | NC([CH][N+](=O)[O-])CC(=O)O + [H] | 97.8
cyclopropyl: NC(CC(=O)O)CC1CC1 | NC([CH]C1CC1)CC(=O)O + [H] | 98.0
tert-butyl: CC(C)(C)CC(N)CC(=O)O | CC(C)(C)[CH]C(N)CC(=O)O + [H] | 98.3
chloro: NC(CCl)CC(=O)O | NC([CH]Cl)CC(=O)O + [H] | 98.7
aminomethyl: NCCC(N)CC(=O)O | NC[CH]C(N)CC(=O)O + [H] | 99.1
methyl: CCC(N)CC(=O)O | C[CH]C(N)CC(=O)O + [H] | 99.1
acetoxy: CC(=O)OCC(N)CC(=O)O | CC(=O)O[CH]C(N)CC(=O)O + [H] | 99.2
ethyl: CCCC(N)CC(=O)O | CC[CH]C(N)CC(=O)O + [H] | 99.2
benzyl: NC(CCc1ccccc1)CC(=O)O | NC([CH]Cc1ccccc1)CC(=O)O + [H] | 99.5
bromo: NC(CBr)CC(=O)O | NC([CH]Br)CC(=O)O + [H] | 99.9
isopropyl: CC(C)CC(N)CC(=O)O | CC(C)[CH]C(N)CC(=O)O + [H] | 100.1
hydroxymethyl: NC(CCO)CC(=O)O | NC([CH]CO)CC(=O)O + [H] | 100.7
fluoro: NC(CF)CC(=O)O | NC([CH]F)CC(=O)O + [H] | 101.4
trifluoromethyl: NC(CC(=O)O)CC(F)(F)F | NC([CH]C(F)(F)F)CC(=O)O + [H] | 101.9
H: CC(N)CC(=O)O | [CH2]C(N)CC(=O)O + [H] | 102.5
methylsulfonyl: CS(=O)(=O)CC(N)CC(=O)O | CS(=O)(=O)[CH]C(N)CC(=O)O + [H] | 102.8